## Bond lengths and angles (calculated, isolated molecules, atoms numbered as in the SMILES, hydrogens last)

### C#CCc1ccc(Cl)s1

bond: length (Å)
- C1#C2: 1.204
- C2-C3: 1.463
- C3-C4: 1.502
- C4:C5: 1.364
- C5:C6: 1.424
- C6:C7: 1.361
- C7-Cl8: 1.711
- C7:S9: 1.719
- S9:C4: 1.724
- C1-H10: 1.061
- C3-H11: 1.090
- C3-H12: 1.092
- C5-H13: 1.080
- C6-H14: 1.078

angle: value (degrees)
- C1-C2-C3: 178.7
- C2-C3-C4: 113.4
- C3-C4-C5: 127.4
- C3-C4-S9: 121.2
- C5-C4-S9: 111.3
- C4-C5-C6: 113.4
- C5-C6-C7: 111.3
- C6-C7-Cl8: 127.0
- C6-C7-S9: 112.8
- Cl8-C7-S9: 120.2
- C7-S9-C4: 91.2

### C#CCc1ccc(OC(C)=O)s1

bond: length (Å)
- C1#C2: 1.205
- C2-C3: 1.460
- C3-C4: 1.504
- C4:C5: 1.360
- C5:C6: 1.430
- C6:C7: 1.361
- C7-O8: 1.373
- O8-C9: 1.366
- C9-C10: 1.497
- C9=O11: 1.197
- C7:S12: 1.727
- S12:C4: 1.727
- C1-H13: 1.062
- C3-H14: 1.092
- C3-H15: 1.092
- C5-H16: 1.079
- C6-H17: 1.074
- C10-H18: 1.084
- C10-H19: 1.088
- C10-H20: 1.088

angle: value (degrees)
- C1-C2-C3: 179.5
- C2-C3-C4: 112.3
- C3-C4-C5: 129.2
- C3-C4-S12: 119.7
- C5-C4-S12: 111.2
- C4-C5-C6: 113.9
- C5-C6-C7: 110.9
- C6-C7-O8: 133.1
- C6-C7-S12: 112.9
- O8-C7-S12: 114.0
- C7-O8-C9: 120.8
- O8-C9-C10: 109.3
- O8-C9-O11: 124.2
- C10-C9-O11: 126.4

### C#CCc1ccc([S@@](C)=O)s1

bond: length (Å)
- C1#C2: 1.204
- C2-C3: 1.463
- C3-C4: 1.503
- C4:C5: 1.365
- C5:C6: 1.424
- C6:C7: 1.363
- C7-S8: 1.777
- S8-C9: 1.799
- S8=O10: 1.478
- C7:S11: 1.720
- S11:C4: 1.725
- C1-H12: 1.061
- C3-H13: 1.092
- C3-H14: 1.090
- C5-H15: 1.080
- C6-H16: 1.079
- C9-H17: 1.089
- C9-H18: 1.088
- C9-H19: 1.087

angle: value (degrees)
- C1-C2-C3: 179.1
- C2-C3-C4: 113.6
- C3-C4-C5: 127.4
- C3-C4-S11: 121.2
- C5-C4-S11: 111.3
- C4-C5-C6: 113.2
- C5-C6-C7: 111.7
- C6-C7-S8: 123.3
- C6-C7-S11: 112.4
- S8-C7-S11: 124.2
- C7-S8-C9: 96.5
- C7-S8-O10: 105.6
- C9-S8-O10: 106.8
- C7-S11-C4: 91.4